Reaction energies (computed, isolated molecules, 298.15 K, machine-learned potential, ±0.5 kcal/mol):

reaction,ΔH (kcal/mol),Gibbs energy of reaction (kcal/mol)
COCNCC(F)(F)F + C ⇌ CCNCOC + FC(F)F,8.3,6.7
COCNCC(F)(F)F + C ⇌ CC(F)(F)F + CNCOC,1.8,0.5
COCNCC(F)(F)F + ClCl ⇌ FC(F)(F)CNCOCCl + Cl,-30.5,-29.2
COCNCC(F)(F)F + ClCl ⇌ COC(Cl)NCC(F)(F)F + Cl,-34.7,-33.9
N#CCC=CCS + BrBr ⇌ N#CCC(Br)C(Br)CS,-28.3,-16.0
N#CCC=CCS + Cl ⇌ N#CCCC(Cl)CS,-15.6,-4.7
N#CCC=CCS + [H][H] ⇌ N#CCCCCS,-29.4,-20.2
N#CCC=CCS + C ⇌ C#N + CCC=CCS,8.7,8.3
N#CCC=CCS + ClCl ⇌ N#CCC=CC(S)Cl + Cl,-26.7,-26.1
N#CCC=CCS + Br ⇌ N#CCC(Br)CCS,-17.2,-5.9
N#CCC=CCS + ClCl ⇌ N#CC(Cl)C=CCS + Cl,-23.2,-22.6
N#CCC=CCS + O ⇌ N#CCCC(O)CS,-13.9,-2.1
OB(O)C(Cl)Cl + O ⇌ OB(O)C(O)Cl + Cl,0.1,0.7
OB(O)C(Cl)Cl + ClCl ⇌ OB(O)C(Cl)(Cl)Cl + Cl,-23.1,-22.2
C1CCC2NCC2C1 + ClCl ⇌ ClC1CCCC2CNC12 + Cl,-32.2,-31.6
C1CCC2NCC2C1 + ClCl ⇌ ClC1CCC2CNC2C1 + Cl,-32.6,-32.1
COCOCCCl + C ⇌ CCCl + COCOC,4.4,2.5
COCOCCCl ⇌ C=COCOC + Cl,11.6,1.3
COCOCCCl + ClCl ⇌ ClCCOCOCCl + Cl,-30.8,-30.3
COCOCCCl + ClCl ⇌ COCOC(Cl)CCl + Cl,-33.6,-32.9
COCOCCCl + C ⇌ CCOCOC + CCl,3.4,1.7
COCOCCCl + O ⇌ COCOCCO + Cl,3.7,4.8